# Proton affinities (calculated, gas phase, 298.15 K, ±0.02 eV)

## O=[N+]([O-])c1csc(C(F)(F)F)n1

ion formed: atom | proton affinity (eV)
- O=[N+]([O-])c1csc(C(F)(F)F)[nH+]1: N | 8.370

## CC#CC=CCC#N

- CC#CC=CCC#[NH+]: N | 8.389

## C#CCN1CC1NC(C)=O

- C#CC[NH+]1CC1NC(C)=O: N | 9.879
- C#CCN1CC1NC(C)=[OH+]: O | 9.698

## CC(C)(C)c1cnc(CO)cn1

- CC(C)(C)c1c[nH+]c(CO)cn1: N | 9.658
- CC(C)(C)c1cnc(CO)c[nH+]1: N | 9.628

## COC(=O)N1CCC(O)C1

- COC(=[OH+])N1CCC(O)C1: O | 9.283
- C[OH+]C(=O)N1CCC(O)C1: O | 8.059

## CCc1cccc(C=O)n1

- CCc1cccc(C=O)[nH+]1: N | 9.683
- CCc1cccc(C=[OH+])n1: O | 8.868